Conformers (computed, gas phase, atoms numbered as in the SMILES, hydrogens last, ±0.1 kcal/mol)

O=C(OB(O)C(=O)c1nnc(O)cc1Cl)Oc1ccccn1:

conformer: shape | relative energy (kcal/mol)
1: O1-C2-O3-B4 -148°; C2-O3-B4-O5 -164°; O3-B4-O5-H23 176°; O3-B4-C6-O7 -152°; B4-C6-C8-N9 22° | 0.00
2: O1-C2-O3-B4 -28°; C2-O3-B4-O5 150°; O3-B4-O5-H23 -179°; O3-B4-C6-O7 -26°; B4-C6-C8-N9 24°; hydrogen bond O5-H···N9 1.93 Å | 0.87

CC(=O)NC[C@H](CN)CC(=O)O:

1: C1-C2-N4-C5 179°; C2-N4-C5-C6 -99°; N4-C5-C6-C7 65°; C5-C6-C7-N8 -169°; C6-C7-N8-H22 -177°; hydrogen bond N4-H···O11 2.22 Å; hydrogen bond O12-H···N8 1.81 Å | 0.00
2: C1-C2-N4-C5 179°; C2-N4-C5-C6 96°; N4-C5-C6-C7 -64°; C5-C6-C7-N8 -62°; C6-C7-N8-H22 84°; hydrogen bond N8-H···O3 2.16 Å | 1.05
3: C1-C2-N4-C5 -175°; C2-N4-C5-C6 123°; N4-C5-C6-C7 67°; C5-C6-C7-N8 -70°; C6-C7-N8-H22 167°; hydrogen bond N4-H···N8 2.18 Å | 1.84
4: C1-C2-N4-C5 180°; C2-N4-C5-C6 -102°; N4-C5-C6-C7 55°; C5-C6-C7-N8 60°; C6-C7-N8-H22 -66°; hydrogen bond N4-H···O11 2.09 Å; hydrogen bond N8-H···O3 2.13 Å | 2.20

CC(C)c1ccccc1Oc1cccnn1:

1: C1-C2-C4-C5 -61°; C8-C9-O10-C11 -104°; C9-O10-C11-C12 -180° | 0.00
2: C1-C2-C4-C5 23°; C8-C9-O10-C11 -97°; C9-O10-C11-C12 179° | 0.40
3: C1-C2-C4-C5 -115°; C8-C9-O10-C11 -71°; C9-O10-C11-C12 173° | 1.34
4: C1-C2-C4-C5 -66°; C8-C9-O10-C11 100°; C9-O10-C11-C12 -13° | 2.05

CC(C)(C)COC(=O)c1cccc(N)c1:

1: C1-C2-C5-O6 -180°; C2-C5-O6-C7 178°; C5-O6-C7-O8 1°; O6-C7-C9-C10 -3°; C12-C13-N14-H30 -28° | 0.00
2: C1-C2-C5-O6 -179°; C2-C5-O6-C7 179°; C5-O6-C7-O8 1°; O6-C7-C9-C10 179°; C12-C13-N14-H30 156° | 0.26
3: C1-C2-C5-O6 60°; C2-C5-O6-C7 105°; C5-O6-C7-O8 2°; O6-C7-C9-C10 1°; C12-C13-N14-H30 158° | 0.33